# Computed conformers (gas phase, atoms numbered as in the SMILES, hydrogens last, ±0.4 kJ/mol)

## COc1ccc(/C=C\C=N/[N+](=O)[O-])cc1

conformer,shape,relative energy (kJ/mol)
1,C1-O2-C3-C4 -180°; C5-C6-C7-C8 143°; C7-C8-C9-N10 171°; C9-N10-N11-O12 -90°,0.00
2,C1-O2-C3-C4 1°; C5-C6-C7-C8 -37°; C7-C8-C9-N10 168°; C9-N10-N11-O12 96°,0.00
3,C1-O2-C3-C4 0°; C5-C6-C7-C8 145°; C7-C8-C9-N10 171°; C9-N10-N11-O12 96°,0.60
4,C1-O2-C3-C4 -1°; C5-C6-C7-C8 89°; C7-C8-C9-N10 -180°; C9-N10-N11-O12 92°,10.17

## COc1ccc(/C=C\C=N\[N+](=O)[O-])cc1

conformer,shape,relative energy (kJ/mol)
1,C1-O2-C3-C4 2°; C5-C6-C7-C8 -36°; C7-C8-C9-N10 173°; C9-N10-N11-O12 35°,0.00
2,C1-O2-C3-C4 -179°; C5-C6-C7-C8 -36°; C7-C8-C9-N10 174°; C9-N10-N11-O12 35°,1.13

## COc1ccc(/N=C/C=C\C(C)(C)C)cc1

conformer,shape,relative energy (kJ/mol)
1,C1-O2-C3-C4 179°; C5-C6-N7-C8 38°; N7-C8-C9-C10 -179°; C9-C10-C11-C12 179°,0.00
2,C1-O2-C3-C4 -180°; C5-C6-N7-C8 143°; N7-C8-C9-C10 180°; C9-C10-C11-C12 -180°,0.05
3,C1-O2-C3-C4 -180°; C5-C6-N7-C8 143°; N7-C8-C9-C10 -179°; C9-C10-C11-C12 1°,1.18
4,C1-O2-C3-C4 179°; C5-C6-N7-C8 35°; N7-C8-C9-C10 177°; C9-C10-C11-C12 85°,3.55